**Computed bond dissociation enthalpies of CC(=C=O)CC(=O)O (isolated molecules, 298.15 K, from a machine-learned potential, ±0.5 kcal/mol)**

bond,radicals formed,bond dissociation enthalpy (kcal/mol)
C-C,[CH2]C(C)=C=O + O=[C]O,80.2
C-H,CC(=C=O)[CH]C(=O)O + [H] (hydrogen atom),81.5
C-C,C[C]=C=O + [CH2]C(=O)O,84.4
C-C,[CH3] (methyl radical) + O=C=[C]CC(=O)O,90.7
C-H,[CH2]C(=C=O)CC(=O)O + [H] (hydrogen atom),91.3
C-O,CC(=C=O)C[C]=O + [OH] (hydroxyl radical),108.7
O-H,CC(=C=O)CC([O])=O + [H] (hydrogen atom),109.3